**Computed isomers (gas phase, 298.15 K)**

C4H8ClNOSi (±0.8 kJ/mol):

isomer,ΔH relative to the lowest isomer listed (kJ/mol)
O=C1N[C@@H]([SiH3])[C@H]1CCl,2
O=C1N[C@@H]([SiH3])[C@@H]1CCl,0

C14H21NO4 (±3 kJ/mol):

isomer,ΔH relative to the lowest isomer listed (kJ/mol)
CCOc1c(CO)ccc(N(O)C(C)=O)c1C(C)C,110
C=C[C@@H]1OCC[C@@]2(C(N)=O)[C@@H]1OC[C@H](C)[C@@H]2C(C)=O,0

C13H23N3OS (±1.2 kJ/mol):

isomer,ΔH relative to the lowest isomer listed (kJ/mol)
C[C@@H](c1cccs1)[C@H]1[C@@H](N)CNC[C@@]1(N)CCO,12
C[C@@H](c1cccs1)[C@@H]1[C@H](N)CNC[C@]1(N)CCO,8
C[C@@H](c1cccs1)[C@@H]1[C@H](N)CNC[C@@]1(N)CCO,4
C[C@@H](c1cccs1)[C@@H]1[C@@H](N)CNC[C@@]1(N)CCO,0

C12H14OSi (±1 kJ/mol):

isomer,ΔH relative to the lowest isomer listed (kJ/mol)
C=C/C=C(/[SiH3])C(=O)c1ccc(C)cc1,4
C=C/C=C(\[SiH3])C(=O)c1ccc(C)cc1,0